Calculated bond dissociation enthalpies (gas phase, 298.15 K, ±2 kJ/mol)

O=C(O)C#[N+][O-]

bond	radicals formed	bond dissociation enthalpy (kJ/mol)
O-H	[O]C(=O)C#[N+][O-] + hydrogen atom, [H]	464
C-O	O=[C]C#[N+][O-] + hydroxyl radical, [OH]	430
C-C	O=[C]O + [C]#[N+][O-]	377

c1cc2c([nH]1)CNCC2

bond	radicals formed	bond dissociation enthalpy (kJ/mol)
C-H	[c]1cc2c([nH]1)CNCC2 + hydrogen atom, [H]	500
C-H	[c]1c[nH]c2c1CCNC2 + hydrogen atom, [H]	498
N-H	c1cc2c([nH]1)C[N]CC2 + hydrogen atom, [H]	398
C-H	[CH]1Cc2cc[nH]c2CN1 + hydrogen atom, [H]	389
N-H	C1=CC2=C(CNCC2)[N]1 + hydrogen atom, [H]	377
C-H	[CH]1CNCc2[nH]ccc21 + hydrogen atom, [H]	370
C-H	[CH]1NCCc2cc[nH]c21 + hydrogen atom, [H]	336

CC(=O)c1cc(S(C)(=O)=O)n[nH]1

bond	radicals formed	bond dissociation enthalpy (kJ/mol)
C-H	CC(=O)c1[c]c(S(C)(=O)=O)n[nH]1 + hydrogen atom, [H]	514
N-H	CC(=O)C1=CC(S(C)(=O)=O)=N[N]1 + hydrogen atom, [H]	474
C-C	acetyl radical, C[C]=O + CS(=O)(=O)c1c[c][nH]n1	449
C-H	[CH2]S(=O)(=O)c1cc(C(C)=O)[nH]n1 + hydrogen atom, [H]	442
C-H	[CH2]C(=O)c1cc(S(C)(=O)=O)n[nH]1 + hydrogen atom, [H]	403
C-C	methyl radical, [CH3] + CS(=O)(=O)c1cc([C]=O)[nH]n1	374
C-S	CC(=O)c1c[c]n[nH]1 + C[S](=O)=O	355
C-S	CC(=O)c1cc([S](=O)=O)n[nH]1 + methyl radical, [CH3]	308

CCc1cc(S)nnn1

bond	radicals formed	bond dissociation enthalpy (kJ/mol)
C-H	CCc1[c]c(S)nnn1 + hydrogen atom, [H]	465
C-H	[CH2]Cc1cc(S)nnn1 + hydrogen atom, [H]	428
C-C	ethyl radical, [CH2]C + Sc1c[c]nnn1	424
S-H	CCc1cc([S])nnn1 + hydrogen atom, [H]	375
C-H	C[CH]c1cc(S)nnn1 + hydrogen atom, [H]	370
C-S	CCc1c[c]nnn1 + sulfanyl radical, [SH]	358
C-C	methyl radical, [CH3] + [CH2]c1cc(S)nnn1	337